Calculated geometry (gas phase, Å, at the energy minimum):

33
C13H14BrFN4
H 1.06 3.03 -1.17
C 2.02 1.39 -0.16
C -0.71 -1.55 -2.34
F -1.22 2.67 0.13
C -0.03 1.01 1.25
H 1.53 3.30 1.83
H 2.57 3.47 -0.40
H 2.70 1.23 0.68
C -0.53 -2.44 1.28
H 0.14 -0.93 -2.57
H 0.10 0.73 -0.81
C -0.93 -2.05 -1.03
C 1.10 -0.95 0.06
C 1.67 2.87 -0.28
H -0.86 2.81 2.10
N -2.89 -3.10 -1.97
C -2.38 -3.41 0.35
H 2.54 1.06 -1.06
H -3.27 -4.03 0.44
N -1.64 -3.22 1.41
C -2.06 -2.85 -0.91
Br 0.89 0.64 2.94
H 1.69 -1.19 -0.83
C 0.90 3.35 0.94
H 0.06 -2.31 2.18
H -0.97 0.46 1.33
N -1.52 -1.82 -3.33
C 0.77 0.54 0.04
C -0.12 -1.83 0.11
C -0.33 2.50 1.19
H 0.57 4.38 0.82
N -2.62 -2.60 -3.13
H 1.73 -1.17 0.92
SMILES: F[C@@H]1CCC[C@@H](Cc2cncc3nnncc23)[C@H]1Br

42
C14H24FNS2
N -0.07 -2.85 -2.12
H 0.13 3.34 -1.71
H 1.91 -2.79 -1.51
H 1.32 -3.72 0.60
H 0.79 -3.44 2.92
H -1.89 4.48 1.28
H -1.31 3.23 -2.70
C 0.54 -2.61 2.26
H 2.84 -1.83 0.49
C 0.32 1.84 0.72
S -1.01 -3.92 0.28
C 1.96 -1.24 0.78
C 1.61 -1.50 2.26
H 1.22 -0.60 2.73
C -0.44 -4.07 -1.46
H 1.26 -1.25 -2.06
F -1.81 5.14 -1.22
H 2.19 -0.20 0.57
C 0.47 -3.05 0.80
H -1.26 -4.54 -2.00
H -0.66 2.76 2.39
C -0.92 3.01 -1.71
C -1.04 1.51 -1.45
H -2.05 1.30 -1.08
C -1.18 3.91 0.68
H -0.87 -2.23 -2.15
H 2.50 -1.79 2.82
H -0.95 0.95 -2.38
C -0.02 0.92 -0.46
C 1.03 -2.14 -1.47
H 1.04 2.59 0.38
C -1.72 3.83 -0.73
H -2.75 3.44 -0.71
H 0.41 -4.75 -1.47
H 0.82 1.25 1.48
C -0.88 2.57 1.34
H -0.43 -2.22 2.57
S -0.70 -0.68 0.09
C 0.76 -1.78 -0.01
H -0.26 4.50 0.64
H -1.76 1.92 1.33
H 0.90 0.70 -1.00
SMILES: F[C@@H]1CCC[C@@H](S[C@@]23CCC[C@H]2SCNC3)CC1

27
C8H12FN5S
S -4.19 -2.21 -1.83
H 1.38 0.97 3.59
C -0.75 0.54 -1.23
C 1.92 -0.70 0.73
C 2.82 0.53 0.64
H 2.91 0.93 -0.36
H 3.14 1.89 2.26
C 1.27 0.77 2.53
C 1.51 -0.71 2.21
H -1.36 -1.49 -1.24
H -3.29 -1.31 -3.79
C 2.30 1.53 1.67
H -4.63 -1.46 -0.81
H 0.26 1.05 2.25
H -4.46 -0.17 -3.12
N -1.27 1.64 -1.72
H 0.65 -1.35 2.40
C -3.64 -0.83 -2.87
N 0.43 0.52 -0.49
H 2.45 -1.60 0.43
N -2.42 1.27 -2.38
H 2.36 -1.10 2.78
F 4.10 0.10 1.03
C -2.54 -0.03 -2.26
H 1.84 2.38 1.17
N 0.71 -0.64 -0.08
N -1.51 -0.54 -1.55
SMILES: F[C@@H]1CCC[C@H]1/N=N/c1nnc(CS)[nH]1

40
C14H21FN2S2
C 2.99 0.46 2.53
H -0.96 -1.54 0.95
C -2.30 0.94 1.49
H 1.21 1.44 -0.60
C -3.11 0.12 0.50
H -3.48 0.03 -1.62
C 2.70 -0.65 -0.84
C 3.37 -1.45 1.51
H -0.53 -0.57 -3.44
C 2.96 -0.50 0.62
N 2.73 0.69 1.27
C -1.43 -0.47 -1.47
F -0.96 -0.19 3.08
H 2.92 1.17 3.34
H -0.47 1.83 -0.36
C -1.02 0.16 -2.81
H 3.63 -2.49 1.40
C 0.21 1.17 -0.91
H -4.15 0.44 0.56
H 2.80 0.32 -1.33
H 0.63 -0.93 1.31
C -0.04 1.30 -2.43
C -0.16 -0.28 -0.58
H -2.48 1.37 -1.12
H -1.90 0.52 -3.34
H -0.20 1.24 1.92
H 3.43 -1.33 -1.29
C -2.66 0.31 -0.95
S 1.12 -1.42 -1.29
N 3.38 -0.83 2.73
H -0.92 -2.70 -2.20
H -2.21 1.96 1.10
H 0.89 1.18 -2.98
H -2.82 1.02 2.44
H -0.44 2.28 -2.67
C -0.34 -0.65 0.89
H -3.11 -0.94 0.78
C -0.91 0.41 1.81
S -2.01 -2.19 -1.62
H 3.63 -1.24 3.61
SMILES: F[C@@H]1CCC[C@@]2(S)CCC[C@@]2(SCc2c[nH]cn2)C1

40
C14H21FN2S2
H -0.68 -2.55 2.06
C -2.39 -1.66 1.07
H 2.00 0.92 -0.58
H -2.32 0.50 0.62
C 1.51 0.37 -1.38
H -2.63 -1.35 2.09
H -0.36 1.31 -1.05
H 1.31 -3.55 -0.03
H -1.46 1.54 2.24
C 1.25 -2.51 0.30
H -2.19 3.43 0.36
C 0.92 4.00 -0.31
C -0.17 2.72 1.02
H -1.99 -2.70 -1.44
H 3.19 -0.72 -2.02
H -0.44 -0.15 -2.02
H 3.25 -2.43 -0.44
C -0.19 -2.05 0.03
C -1.11 3.44 0.33
S -0.67 -2.76 -1.61
C -1.98 -0.45 0.21
C -0.45 -0.51 0.08
H -0.78 4.90 -1.18
C -0.40 1.66 2.03
H -2.40 -0.52 -0.79
N 1.09 3.09 0.62
S 0.35 0.05 1.65
H 1.39 -2.54 1.38
F 1.67 1.14 -2.54
C -1.16 -2.60 1.09
H 2.78 -1.01 0.45
H -3.27 -2.14 0.66
C 0.02 0.29 -1.14
H 1.68 -1.55 -2.34
H 0.10 1.92 2.97
H 1.70 4.51 -0.85
C 2.43 -1.72 -0.29
N -0.40 4.25 -0.52
C 2.21 -0.96 -1.60
H -1.41 -3.63 0.88
SMILES: F[C@@H]1CCC[C@@]2(S)CCC[C@]2(SCc2c[nH]cn2)C1

40
C14H21FN2S2
H -2.13 1.04 2.93
C -0.07 0.87 0.21
H -0.25 1.26 -0.80
C -1.62 -0.34 -2.49
F -1.54 2.43 1.09
C 1.63 -0.46 -1.02
H 3.76 -0.25 -0.64
C -2.99 1.30 -2.60
C 1.39 -0.93 1.32
H 2.88 1.27 -0.57
H 0.50 1.27 2.92
H -0.17 0.52 -3.96
C -1.06 -1.64 -2.03
H 1.89 -1.47 -1.34
H -0.26 0.30 4.16
S 2.16 -2.59 1.14
C -1.37 1.04 0.97
H -1.87 2.42 -4.00
C 0.71 -0.89 2.70
H 2.37 0.97 1.69
H -3.82 1.97 -2.46
H 1.28 0.10 -1.88
H -1.78 -2.44 -2.22
N -2.82 0.15 -2.01
C -1.08 0.54 -3.38
N -1.96 1.59 -3.44
H -1.85 -0.57 2.29
C 2.82 0.21 -0.32
S -0.76 -1.78 -0.25
H 3.47 -0.40 1.70
C 0.54 -0.54 0.07
H 1.51 -1.06 3.43
C 2.60 0.02 1.20
C -1.42 0.44 2.36
H 1.04 -3.28 0.92
C -0.08 0.35 3.08
H 0.66 1.54 0.67
H -0.15 -1.87 -2.58
H 0.05 -1.75 2.77
H -2.21 0.68 0.38
SMILES: F[C@@H]1CCC[C@]2(S)CCC[C@]2(SCc2c[nH]cn2)C1